# Computed electron affinities of radicals (isolated molecules, 298.15 K, ±1.8 kJ/mol)

| radical | anion | electron affinity (kJ/mol) |
| --- | --- | --- |
| C=CO[CH]C#N | C=CO[CH-]C#N | 149.4 |
| C=CO[CH]C(=O)OC | C=CO[CH-]C(=O)OC | 154.1 |
| C=CO[CH]C(C)=O | C=CO[CH-]C(C)=O | 163.6 |
| C=CO[CH]C(=O)O | C=CO[CH-]C(=O)O | 166.0 |
| [CH2]C(=O)COC=C | C=COCC([CH2-])=O | 199.4 |
| C=COCC([O])=O | C=COCC(=O)[O-] | 364.8 |